**Vibrations, computed (isolated molecules, harmonic)**

CSC/C=C\C(=O)CC=O, C7H10O2S:

Vibrational wavenumbers, cm⁻¹: 32, 51, 74, 98, 124, 142, 190, 193, 233, 282, 336, 401, 444, 560, 630, 683, 726, 738, 794, 832, 868, 902, 932, 982, 994, 1013, 1017, 1058, 1156, 1200, 1240, 1254, 1288, 1322, 1363, 1416, 1445, 1452, 1471, 1474, 1496, 1664, 1744, 1778, 2944, 3040, 3046, 3079, 3101, 3139, 3148, 3151, 3169, 3178
Zero-point energy: 413.2 kJ/mol
Entropy at 298.15 K (vibrations below 60 cm^-1 counted as 60): 451.8 J/(mol K)
Rotational constants (GHz): 1.973, 0.667, 0.595

NCN(C(=O)c1ccccc1)c1cnc(Cl)o1, C11H10ClN3O2:

Vibrational wavenumbers, cm⁻¹: 30, 43, 50, 69, 76, 102, 140, 201, 214, 221, 274, 322, 369, 396, 412, 419, 440, 491, 519, 555, 585, 624, 679, 689, 707, 715, 728, 807, 819, 848, 856, 866, 942, 947, 958, 980, 997, 1013, 1017, 1043, 1050, 1103, 1144, 1147, 1154, 1176, 1195, 1201, 1248, 1309, 1320, 1329, 1354, 1379, 1414, 1425, 1483, 1490, 1531, 1553, 1630, 1651, 1664, 1672, 1728, 3096, 3161, 3184, 3192, 3199, 3207, 3212, 3276, 3520, 3614
Zero-point energy: 533.3 kJ/mol
Entropy at 298.15 K (vibrations below 60 cm^-1 counted as 60): 518.1 J/(mol K)
Rotational constants (GHz): 0.542, 0.340, 0.232

CC(C)(C)c1ccc(S(C)(=O)=O)c(Cc2cncc(F)n2)c1, C16H19FN2O2S:

Vibrational wavenumbers, cm⁻¹: 16, 32, 39, 47, 62, 75, 138, 146, 156, 172, 210, 215, 222, 230, 246, 261, 281, 284, 319, 333, 336, 358, 365, 393, 413, 429, 457, 466, 477, 502, 514, 532, 557, 570, 589, 609, 627, 680, 723, 737, 753, 785, 800, 833, 858, 902, 917, 936, 948, 948, 957, 963, 971, 975, 976, 998, 1018, 1032, 1050, 1054, 1073, 1145, 1155, 1175, 1179, 1196, 1210, 1232, 1245, 1246, 1280, 1307, 1313, 1321, 1335, 1352, 1364, 1367, 1401, 1402, 1431, 1433, 1451, 1459, 1463, 1484, 1488, 1490, 1490, 1493, 1508, 1514, 1523, 1529, 1591, 1608, 1630, 1646, 3030, 3031, 3035, 3058, 3072, 3106, 3108, 3111, 3114, 3115, 3118, 3159, 3164, 3174, 3190, 3203, 3209, 3215, 3216
Zero-point energy: 864.0 kJ/mol
Entropy at 298.15 K (vibrations below 60 cm^-1 counted as 60): 622.6 J/(mol K)
Rotational constants (GHz): 0.254, 0.243, 0.138

COCC(OC)(OC)C(C)(C)C, C9H20O3:

Vibrational wavenumbers, cm⁻¹: 78, 95, 116, 133, 161, 171, 183, 220, 225, 228, 237, 252, 278, 312, 319, 325, 348, 359, 379, 410, 426, 473, 508, 554, 649, 684, 840, 906, 952, 957, 964, 965, 1001, 1040, 1069, 1091, 1106, 1147, 1168, 1181, 1184, 1189, 1194, 1226, 1230, 1238, 1268, 1273, 1307, 1355, 1396, 1398, 1414, 1431, 1468, 1475, 1478, 1485, 1493, 1495, 1500, 1501, 1508, 1513, 1513, 1518, 1522, 1526, 1530, 1540, 3014, 3024, 3031, 3032, 3035, 3043, 3049, 3092, 3099, 3104, 3106, 3113, 3115, 3123, 3130, 3130, 3135, 3137, 3151, 3152
Zero-point energy: 756.6 kJ/mol
Entropy at 298.15 K (vibrations below 60 cm^-1 counted as 60): 490.5 J/(mol K)
Rotational constants (GHz): 1.006, 0.886, 0.738

C[C@H]1C[C@H](C#N)CO1, C6H9NO:

Vibrational wavenumbers, cm⁻¹: 31, 151, 202, 232, 259, 318, 454, 501, 542, 610, 629, 836, 852, 913, 926, 1007, 1045, 1061, 1098, 1123, 1158, 1169, 1237, 1253, 1297, 1310, 1341, 1365, 1397, 1404, 1432, 1493, 1500, 1508, 1523, 2292, 2987, 3017, 3048, 3076, 3098, 3128, 3136, 3138, 3141
Zero-point energy: 378.3 kJ/mol
Entropy at 298.15 K (vibrations below 60 cm^-1 counted as 60): 361.9 J/(mol K)
Rotational constants (GHz): 5.002, 1.294, 1.124